Relaxed molecules: calculated positions (Å); atoms in the order of the SMILES, hydrogens last

**CP(C)C[C@H](CC=O)C(C)(C)C**

atom  x (Å)   y (Å)   z (Å)
C1    -2.865  1.078   0.732
P2    -1.289  2.005   0.607
C3    -1.751  3.209   -0.700
C4    -0.315  0.840   -0.448
C5    0.239   -0.386  0.291
C6    0.988   0.071   1.547
C7    0.108   0.218   2.764
O8    -0.893  -0.432  2.958
C9    1.093   -1.312  -0.614
C10   0.321   -1.658  -1.889
C11   2.423   -0.667  -1.001
C12   1.367   -2.624  0.125
H13   -3.630  1.728   1.158
H14   -3.204  0.726   -0.245
H15   -2.737  0.227   1.400
H16   -0.875  3.779   -1.004
H17   -2.177  2.714   -1.575
H18   -2.485  3.909   -0.301
H19   0.513   1.427   -0.858
H20   -0.946  0.536   -1.285
H21   -0.610  -0.989  0.627
H22   1.750   -0.654  1.845
H23   1.511   1.014   1.382
H24   0.462   0.933   3.526
H25   -0.672  -2.044  -1.651
H26   0.855   -2.428  -2.449
H27   0.206   -0.795  -2.543
H28   2.987   -1.338  -1.650
H29   3.040   -0.458  -0.127
H30   2.274   0.267   -1.543
H31   0.433   -3.108  0.414
H32   1.963   -2.480  1.025
H33   1.917   -3.311  -0.521

Bonds of each atom but hydrogen, with their lengths:
C1: P2 1.833, H13 1.091, H14 1.092, H15 1.089
P2: C1 1.833, C3 1.836, C4 1.849
C3: P2 1.836, H16 1.088, H17 1.092, H18 1.090
C4: P2 1.849, C5 1.535, H19 1.095, H20 1.091
C5: C4 1.535, C6 1.532, C9 1.551, H21 1.094
C6: C5 1.532, C7 1.509, H22 1.093, H23 1.091
C7: C6 1.509, O8 1.209, H24 1.103
O8: C7 1.209
C9: C5 1.551, C10 1.530, C11 1.528, C12 1.531
C10: C9 1.530, H25 1.092, H26 1.092, H27 1.089
C11: C9 1.528, H28 1.091, H29 1.090, H30 1.090
C12: C9 1.531, H31 1.091, H32 1.089, H33 1.092

**CC(=O)N/C=C/[C@H](O)c1ccc(F)cc1**

atom  x (Å)   y (Å)   z (Å)
C1    -2.858  -2.694  -3.220
C2    -2.565  -1.360  -2.583
O3    -3.369  -0.450  -2.566
N4    -1.308  -1.236  -2.042
C5    -0.871  -0.060  -1.440
C6    0.334   0.099   -0.888
C7    0.745   1.383   -0.236
O8    1.866   1.956   -0.902
C9    1.128   1.159   1.207
C10   0.128   1.101   2.176
C11   0.435   0.839   3.505
C12   1.762   0.635   3.843
F13   2.070   0.380   5.127
C14   2.778   0.690   2.910
C15   2.452   0.955   1.583
H16   -3.869  -2.988  -2.957
H17   -2.159  -3.471  -2.921
H18   -2.813  -2.576  -4.302
H19   -0.690  -2.026  -2.069
H20   -1.615  0.723   -1.454
H21   1.063   -0.704  -0.880
H22   -0.103  2.076   -0.265
H23   1.660   1.971   -1.839
H24   -0.904  1.261   1.891
H25   -0.326  0.796   4.268
H26   3.801   0.531   3.221
H27   3.230   1.015   0.836

Bonds of each atom but hydrogen, with their lengths:
C1: C2 1.507, H16 1.085, H17 1.087, H18 1.089
C2: C1 1.507, O3 1.214, N4 1.374
O3: C2 1.214
N4: C2 1.374, C5 1.392, H19 1.003
C5: N4 1.392, C6 1.335, H20 1.080
C6: C5 1.335, C7 1.498, H21 1.085
C7: C6 1.498, O8 1.424, C9 1.510, H22 1.096
O8: C7 1.424, H23 0.959
C9: C7 1.510, C10 1.394, C15 1.391
C10: C9 1.394, C11 1.389, H24 1.083
C11: C10 1.389, C12 1.384, H25 1.078
C12: C11 1.384, F13 1.345, C14 1.380
F13: C12 1.345
C14: C12 1.380, C15 1.392, H26 1.081
C15: C9 1.391, C14 1.392, H27 1.080